Computed conformers (gas phase, atoms numbered as in the SMILES, hydrogens last, ±0.1 kcal/mol):

CS[C@H]1C[C@@H]2[C@H](CCO1)[C@H](CO)[C@@H](B(O)O)C[C@@H]2/C=N\OCO:

conformer: shape, energy above the lowest (kcal/mol)
- 1: C1-S2-C3-C4 72°; C6-C10-C11-O12 150°; C10-C11-O12-H39 172°; C10-C13-B14-O15 -28°; C13-B14-O15-H41 -1°; hydrogen bond O15-H···O12 1.75 Å, 0.00
- 2: C1-S2-C3-C4 -179°; C6-C10-C11-O12 168°; C10-C11-O12-H39 -53°; C10-C13-B14-O15 -115°; C13-B14-O15-H41 178°; C4 on C5 equatorial; C7 on C6 axial; C11 on C10 equatorial; B14 on C13 equatorial; C19 on C18 axial, 3.73
- 3: C1-S2-C3-C4 73°; C6-C10-C11-O12 57°; C10-C11-O12-H39 64°; C10-C13-B14-O15 23°; C13-B14-O15-H41 178°, 5.56
- 4: C1-S2-C3-C4 -59°; C6-C10-C11-O12 59°; C10-C11-O12-H39 -69°; C10-C13-B14-O15 39°; C13-B14-O15-H41 177°, 7.70

CS[C@H]1C[C@H]2[C@H](F)CCN[C@H]2C[C@H]1C(C)(C)C:

- 1: C1-S2-C3-C4 53°; C12-C13-C14-C15 44°; S2 on C3 axial; C6 on C5 axial; N10 on C11 equatorial; C14 on C13 equatorial; C4 on C5 equatorial; F7 on C6 equatorial; C12 on C11 axial, 0.00
- 2: C1-S2-C3-C4 58°; C12-C13-C14-C15 -77°, 4.89

CS[C@H]1C[C@H]2[C@H](F)CCN[C@H]2C[C@@H]1C(C)(C)C:

- 1: C1-S2-C3-C4 77°; C12-C13-C14-C15 69°, 0.00
- 2: C1-S2-C3-C4 -52°; C12-C13-C14-C15 -51°, 0.64
- 3: C1-S2-C3-C4 67°; C12-C13-C14-C15 153°, 0.95
- 4: C1-S2-C3-C4 72°; C12-C13-C14-C15 68°, 1.10
- 5: C1-S2-C3-C4 78°; C12-C13-C14-C15 -52°, 1.77

CS[C@H]1C[C@H]2[C@H](O1)SC[C@@H]2C(=O)[C@@H](c1ccccc1)[Si](C)(C)C:

- 1: C1-S2-C3-C4 -174°; C9-C10-C11-O12 -18°; C10-C11-C13-C14 130°; C11-C13-C14-C15 44°; C11-C13-Si20-C21 -69°, 0.00
- 2: C1-S2-C3-C4 -57°; C9-C10-C11-O12 -99°; C10-C11-C13-C14 82°; C11-C13-C14-C15 -136°; C11-C13-Si20-C21 171°, 1.49
- 3: C1-S2-C3-C4 -174°; C9-C10-C11-O12 -99°; C10-C11-C13-C14 -30°; C11-C13-C14-C15 81°; C11-C13-Si20-C21 -168°, 1.85

CS[C@H]1C[C@H]2[C@@H](O1)SC[C@@H]2C(=O)[C@@H](c1ccccc1)[Si](C)(C)C:

- 1: C1-S2-C3-C4 -174°; C9-C10-C11-O12 -113°; C10-C11-C13-C14 103°; C11-C13-C14-C15 45°; C11-C13-Si20-C21 170°, 0.00
- 2: C1-S2-C3-C4 175°; C9-C10-C11-O12 -109°; C10-C11-C13-C14 105°; C11-C13-C14-C15 -136°; C11-C13-Si20-C21 174°, 0.05
- 3: C1-S2-C3-C4 -180°; C9-C10-C11-O12 -39°; C10-C11-C13-C14 128°; C11-C13-C14-C15 -139°; C11-C13-Si20-C21 49°, 0.16
- 4: C1-S2-C3-C4 -179°; C9-C10-C11-O12 132°; C10-C11-C13-C14 102°; C11-C13-C14-C15 45°; C11-C13-Si20-C21 169°, 0.58
- 5: C1-S2-C3-C4 -175°; C9-C10-C11-O12 150°; C10-C11-C13-C14 98°; C11-C13-C14-C15 -136°; C11-C13-Si20-C21 -73°, 2.07

CS[C@H]1C[C@@H]2[C@@H](O1)SC[C@H]2C(=O)[C@H](c1ccccc1)[Si](C)(C)C:

- 1: C1-S2-C3-C4 177°; C9-C10-C11-O12 16°; C10-C11-C13-C14 -126°; C11-C13-C14-C15 137°; C11-C13-Si20-C21 70°, 0.00
- 2: C1-S2-C3-C4 178°; C9-C10-C11-O12 -126°; C10-C11-C13-C14 -102°; C11-C13-C14-C15 -43°; C11-C13-Si20-C21 71°, 1.70
- 3: C1-S2-C3-C4 177°; C9-C10-C11-O12 101°; C10-C11-C13-C14 -83°; C11-C13-C14-C15 -45°; C11-C13-Si20-C21 70°, 1.75
- 4: C1-S2-C3-C4 177°; C9-C10-C11-O12 73°; C10-C11-C13-C14 -68°; C11-C13-C14-C15 -48°; C11-C13-Si20-C21 67°, 1.77